**Calculated enthalpies of isomers of C12H14N2O3 (gas phase, 298.15 K, ±3 kJ/mol)**

| isomer | ΔH relative to the lowest isomer listed (kJ/mol) |
| --- | --- |
| O=C(O)c1ccc(C(=O)N[C@H]2CCCN2)cc1 | 0 |
| Cc1ncccc1CC(=O)C1([N+](=O)[O-])CCC1 | 421 |
| COc1cccc(C(C)(C)CC#N)c1[N+](=O)[O-] | 431 |